Electron affinities of radicals, computed (isolated molecules, 298.15 K, ±2 kJ/mol)

radical: anion; electron affinity (kJ/mol)
COC(=O)[CH]OC(=O)NCCl: COC(=O)[CH-]OC(=O)NCCl; 181
COC(=O)COC(=O)[N]CCl: COC(=O)COC(=O)[N-]CCl; 333